**Computed reaction thermochemistry (isolated molecules, 298.15 K, machine-learned potential, ±0.7 kcal/mol)**

| reaction | heat of reaction (kcal/mol) | ΔG (kcal/mol) | log10 K |
| --- | --- | --- | --- |
| CC1CCCC1Cc1ccccc1 + chlorine (ClCl) = ClCC1CCCC1Cc1ccccc1 + hydrogen chloride (Cl) | -29.7 | -28.0 | 20.5 |
| CC1CCCC1Cc1ccccc1 + methane (C) = CC1CCCC1C + toluene (Cc1ccccc1) | 3.3 | 0.8 | -0.6 |
| CC1CCCC1Cc1ccccc1 + chlorine (ClCl) = CC1CCCC1Cc1ccc(Cl)cc1 + hydrogen chloride (Cl) | -29.6 | -28.9 | 21.2 |
| CC1CCCC1Cc1ccccc1 + nitric acid (O[N+](=O)[O-]) = CC1CCCC1Cc1ccccc1[N+](=O)[O-] + water (O) | -28.6 | -26.6 | 19.5 |
| CC1CCCC1Cc1ccccc1 + chlorine (ClCl) = CC1CCCC1Cc1ccccc1Cl + hydrogen chloride (Cl) | -30.3 | -29.4 | 21.5 |
| CC1CCCC1Cc1ccccc1 + chlorine (ClCl) = CC1C(Cl)CCC1Cc1ccccc1 + hydrogen chloride (Cl) | -32.1 | -31.2 | 22.9 |
| CC1CCCC1Cc1ccccc1 + nitric acid (O[N+](=O)[O-]) = CC1CCCC1Cc1ccc([N+](=O)[O-])cc1 + water (O) | -31.3 | -29.7 | 21.8 |
| NCC(CO)CC(N)=O + chlorine (ClCl) = NCC(CO)C(Cl)C(N)=O + hydrogen chloride (Cl) | -28.9 | -28.3 | 20.8 |
| NCC(CO)CC(N)=O = C=C(CN)CC(N)=O + water (O) | 10.4 | -1.7 | 1.3 |
| NCC(CO)CC(N)=O = NCC(C=O)CC(N)=O + hydrogen ([H][H]) | 19.5 | 10.1 | -7.4 |
| NCC(CO)CC(N)=O + methane (C) = CC(CN)CC(N)=O + methanol (CO) | 8.5 | 5.7 | -4.2 |
| NCC(CO)CC(N)=O + methane (C) = CC(CO)CC(N)=O + methylamine (CN) | 7.1 | 4.1 | -3.0 |
| NCC(CO)CC(N)=O + water (O) = ammonia (N) + NCC(CO)CC(=O)O | 3.1 | 2.2 | -1.6 |
| NCC(CO)CC(N)=O + chlorine (ClCl) = NCC(CC(N)=O)C(O)Cl + hydrogen chloride (Cl) | -33.0 | -33.3 | 24.4 |
| O=C(C=CCC(F)(F)F)CBr + chlorine (ClCl) = O=C(C=CC(Cl)C(F)(F)F)CBr + hydrogen chloride (Cl) | -23.4 | -22.6 | 16.5 |
| O=C(C=CCC(F)(F)F)CBr + hydrogen bromide (Br) = O=C(CBr)CC(Br)CC(F)(F)F | -14.6 | -3.1 | 2.3 |
| O=C(C=CCC(F)(F)F)CBr + hydrogen cyanide (C#N) = N#CC(O)(C=CCC(F)(F)F)CBr | -9.9 | 1.9 | -1.4 |
| O=C(C=CCC(F)(F)F)CBr + chlorine (ClCl) = O=C(C=CCC(F)(F)F)C(Cl)Br + hydrogen chloride (Cl) | -25.1 | -24.2 | 17.7 |
| O=C(C=CCC(F)(F)F)CBr + water (O) = OC(O)(C=CCC(F)(F)F)CBr | -6.4 | 5.8 | -4.2 |
| O=C(C=CCC(F)(F)F)CBr + hydrogen ([H][H]) = O=C(CBr)CCCC(F)(F)F | -29.5 | -20.0 | 14.7 |
| O=C(C=CCC(F)(F)F)CBr + hydrogen chloride (Cl) = O=C(CBr)CC(Cl)CC(F)(F)F | -12.6 | -1.4 | 1.0 |
| O=C(C=CCC(F)(F)F)CBr + bromine (BrBr) = O=C(CBr)C(Br)C(Br)CC(F)(F)F | -22.5 | -9.9 | 7.3 |
| CC(C)c1ccc2ccccc2c1 + chlorine (ClCl) = CC(C)(Cl)c1ccc2ccccc2c1 + hydrogen chloride (Cl) | -30.3 | -29.0 | 21.3 |
| CC(C)c1ccc2ccccc2c1 + chlorine (ClCl) = CC(C)c1ccc2c(Cl)cccc2c1 + hydrogen chloride (Cl) | -29.5 | -28.9 | 21.2 |
| CC(C)c1ccc2ccccc2c1 + chlorine (ClCl) = CC(CCl)c1ccc2ccccc2c1 + hydrogen chloride (Cl) | -28.8 | -28.2 | 20.7 |
| CC(C)c1ccc2ccccc2c1 + nitric acid (O[N+](=O)[O-]) = CC(C)c1ccc2cc([N+](=O)[O-])ccc2c1 + water (O) | -31.2 | -29.8 | 21.8 |
| CC(C)c1ccc2ccccc2c1 + nitric acid (O[N+](=O)[O-]) = CC(C)c1ccc2cccc([N+](=O)[O-])c2c1 + water (O) | -27.4 | -26.0 | 19.0 |
| CC(C)c1ccc2ccccc2c1 + chlorine (ClCl) = CC(C)c1ccc2ccccc2c1Cl + hydrogen chloride (Cl) | -28.5 | -27.9 | 20.4 |
| CC(C)c1ccc2ccccc2c1 + methane (C) = propane (CCC) + Cc1ccc2ccccc2c1 | 3.8 | 1.5 | -1.1 |
| NC(=O)N1CCN(C(F)(F)F)CC1 + chlorine (ClCl) = NC(=O)N1CCN(C(F)(F)F)C(Cl)C1 + hydrogen chloride (Cl) | -31.7 | -30.9 | 22.7 |
| NC(=O)N1CCN(C(F)(F)F)CC1 + chlorine (ClCl) = NC(=O)N1CCN(C(F)(F)F)CC1Cl + hydrogen chloride (Cl) | -31.3 | -30.8 | 22.6 |
| NC(=O)N1CCN(C(F)(F)F)CC1 + water (O) = ammonia (N) + O=C(O)N1CCN(C(F)(F)F)CC1 | -1.8 | -2.0 | 1.4 |
| N#Cc1cccc2cc(O)[nH]c12 + chlorine (ClCl) = N#Cc1cccc2c(Cl)c(O)[nH]c12 + hydrogen chloride (Cl) | -27.5 | -27.1 | 19.9 |
| N#Cc1cccc2cc(O)[nH]c12 + nitric acid (O[N+](=O)[O-]) = N#Cc1ccc([N+](=O)[O-])c2cc(O)[nH]c12 + water (O) | -30.1 | -28.5 | 20.9 |
| N#Cc1cccc2cc(O)[nH]c12 + water (O) = NC(=O)c1cccc2cc(O)[nH]c12 | -20.8 | -9.2 | 6.7 |
| N#Cc1cccc2cc(O)[nH]c12 + methane (C) = hydrogen cyanide (C#N) + Cc1cccc2cc(O)[nH]c12 | 10.5 | 9.6 | -7.1 |
| N#Cc1cccc2cc(O)[nH]c12 + chlorine (ClCl) = N#Cc1cc(Cl)cc2cc(O)[nH]c12 + hydrogen chloride (Cl) | -28.2 | -27.7 | 20.3 |
| N#Cc1cccc2cc(O)[nH]c12 + nitric acid (O[N+](=O)[O-]) = N#Cc1cccc2c([N+](=O)[O-])c(O)[nH]c12 + water (O) | -37.2 | -35.0 | 25.6 |
| CC(=O)NCCC(Br)C(N)=O + methane (C) = ethane (CC) + NC(=O)C(Br)CCNC=O | 9.5 | 9.0 | -6.6 |
| CC(=O)NCCC(Br)C(N)=O + chlorine (ClCl) = CC(=O)NCCC(Cl)(Br)C(N)=O + hydrogen chloride (Cl) | -23.6 | -22.5 | 16.5 |
| CC(=O)NCCC(Br)C(N)=O + water (O) = CC(=O)NCCC(Br)C(=O)O + ammonia (N) | 4.2 | 4.5 | -3.3 |
| CC(=O)NCCC(Br)C(N)=O = CC(=O)NCC=CC(N)=O + hydrogen bromide (Br) | 16.3 | 5.4 | -3.9 |
| CC(=O)NCCC(Br)C(N)=O + ammonia (N) = CC(=O)NCCC(N)C(N)=O + hydrogen bromide (Br) | 1.0 | 1.2 | -0.9 |
| CC(=O)NCCC(Br)C(N)=O + hydrogen chloride (Cl) = CC(=O)NCCC(Cl)C(N)=O + hydrogen bromide (Br) | 2.2 | 2.3 | -1.7 |
| CC(=O)NCCC(Br)C(N)=O + methane (C) = CC(Br)C(N)=O + CCNC(C)=O | 5.2 | 1.4 | -1.0 |
| CC(=O)NCCC(Br)C(N)=O + water (O) = acetic acid (CC(=O)O) + NCCC(Br)C(N)=O | 7.0 | 5.2 | -3.8 |
| OB(O)c1cccc2nonc12 + nitric acid (O[N+](=O)[O-]) = O=[N+]([O-])c1ccc(B(O)O)c2nonc12 + water (O) | -30.0 | -28.4 | 20.8 |
| OB(O)c1cccc2nonc12 + chlorine (ClCl) = OB(O)c1cc(Cl)cc2nonc12 + hydrogen chloride (Cl) | -35.2 | -34.4 | 25.2 |
| OB(O)c1cccc2nonc12 + nitric acid (O[N+](=O)[O-]) = O=[N+]([O-])c1cc(B(O)O)c2nonc2c1 + water (O) | -27.7 | -26.3 | 19.3 |
| OB(O)c1cccc2nonc12 + chlorine (ClCl) = OB(O)c1ccc(Cl)c2nonc12 + hydrogen chloride (Cl) | -27.1 | -26.7 | 19.6 |
| CC(=O)CC(=O)OC(C)=O + methane (C) = acetaldehyde (CC=O) + CCC(=O)OC(C)=O | 8.5 | 5.9 | -4.4 |
| CC(=O)CC(=O)OC(C)=O + hydrogen ([H][H]) = CC(=O)OC(=O)CC(C)O | -16.1 | -7.0 | 5.1 |
| CC(=O)CC(=O)OC(C)=O + chlorine (ClCl) = CC(=O)CC(=O)OC(=O)CCl + hydrogen chloride (Cl) | -22.7 | -22.0 | 16.1 |
| CC(=O)CC(=O)OC(C)=O + chlorine (ClCl) = CC(=O)OC(=O)CC(=O)CCl + hydrogen chloride (Cl) | -23.3 | -22.8 | 16.7 |
| CC(=O)CC(=O)OC(C)=O + methane (C) = CC(=O)OC=O + 2-butanone (CCC(C)=O) | 6.2 | 2.7 | -2.0 |
| CC(=O)CC(=O)OC(C)=O + hydrogen cyanide (C#N) = CC(=O)OC(=O)CC(C)(O)C#N | -11.7 | 0.0 | 0.0 |
| CC(=O)CC(=O)OC(C)=O + water (O) = CC(=O)OC(=O)CC(C)(O)O | -7.5 | 4.6 | -3.4 |
| CC(=O)CC(=O)OC(C)=O + methanol (CO) = COC(C)(O)CC(=O)OC(C)=O | -10.6 | 2.9 | -2.1 |
| CS(=O)(=O)C1CCN(C=O)C1 + hydrogen peroxide (OO) = CS(=O)(=O)C1CCN(C(=O)O)C1 + water (O) | -83.5 | -82.0 | 60.1 |
| CS(=O)(=O)C1CCN(C=O)C1 + chlorine (ClCl) = O=CN1CCC(S(=O)(=O)CCl)C1 + hydrogen chloride (Cl) | -22.5 | -22.1 | 16.2 |
| CS(=O)(=O)C1CCN(C=O)C1 + chlorine (ClCl) = CS(=O)(=O)C1CC(Cl)N(C=O)C1 + hydrogen chloride (Cl) | -32.3 | -32.0 | 23.4 |